**Computed conformers (gas phase, atoms numbered as in the SMILES, hydrogens last, ±0.1 kcal/mol)**

FC(F)c1cnnc(/N=C\c2ccccc2)c1:

conformer	shape	relative energy (kcal/mol)
1	F1-C2-C4-C5 45°; N7-C8-N9-C10 -64°; N9-C10-C11-C12 157°	0.00
2	F1-C2-C4-C5 -163°; N7-C8-N9-C10 105°; N9-C10-C11-C12 -31°	0.17
3	F1-C2-C4-C5 59°; N7-C8-N9-C10 101°; N9-C10-C11-C12 -32°	0.60

CS(=O)(=O)c1cc2cccc(S(C)(=O)=O)c2[nH]1:

conformer	shape	relative energy (kcal/mol)
1	C1-S2-C5-C6 -90°; C10-C11-S12-C13 -88°; hydrogen bond N17-H···O15 2.18 Å	0.00
2	C1-S2-C5-C6 91°; C10-C11-S12-C13 -90°; hydrogen bond N17-H···O15 2.17 Å	0.58